Enthalpies of isomers, calculated (isolated molecules, 298.15 K):

C8H13NO (±0.8 kJ/mol)

isomer,enthalpy above the lowest of these (kJ/mol)
N[C@@H]1CCC=C[C@H]1[C@@H]1CO1,0
N[C@@H]1CCC=C[C@H]1[C@H]1CO1,3
N[C@@H]1CCC=C[C@@H]1[C@H]1CO1,6
N[C@@H]1CCC=C[C@@H]1[C@@H]1CO1,9

C6H11NO3 (±1.9 kJ/mol)

isomer,enthalpy above the lowest of these (kJ/mol)
CC(=O)N[C@@H](CO)CC=O,0
CC(=O)NC[C@@H](C=O)CO,3
CC(=O)O[C@@H](CN)CC=O,21
COC(=O)C[C@@H](C=O)CN,34
COC(=O)[C@@H](CN)CC=O,36
O=[N+]([O-])C[C@@H](CO)C1CC1,362

C13H26N2O6S (±1.3 kJ/mol)

isomer,enthalpy above the lowest of these (kJ/mol)
CC(=O)N(CO[C@@H](S)C(O)O)[C@@H]1COC[C@H]([C@H](C)CNO)C1,0
CC(=O)N(CO[C@@H](S)C(O)O)[C@@H]1COC[C@@H]([C@@H](C)CNO)C1,16
CC(=O)N(CO[C@@H](S)C(O)O)[C@H]1COC[C@H]([C@@H](C)CNO)C1,23

C7H13NO3 (±2 kJ/mol)

isomer,enthalpy above the lowest of these (kJ/mol)
NC(=O)CCCCCC(=O)O,0
CC(=O)NCCCCC(=O)O,12
CC(=O)OCCCCC(N)=O,24
COC(=O)CCCCC(N)=O,35
CC(=O)NCCCOC(C)=O,44
COC(=O)CCCNC(C)=O,53
C=CC[C@@H](CO)C(=O)NCO,155
C/N=C(/CCC(=O)O)COC,178
C/N=C(/CCOC)OC(C)=O,187
C/N=C(\COC)CC(=O)OC,226
CC(=O)CCCCC[N+](=O)[O-],364
CN(C)C/C=C\CC(=O)OO,436

C7H11BO3 (±2 kJ/mol)

isomer,enthalpy above the lowest of these (kJ/mol)
C=C[C@@H]1CC[C@@H](B(O)O)C1=O,0
CC(=O)C[C@H]1[C@@H]2[C@@H](B(O)O)[C@H]12,173

C12H17N (±1 kJ/mol)

isomer,enthalpy above the lowest of these (kJ/mol)
CC(C)(C)/C=C/c1cccc(N)c1,0
CC(C)(C)/C=C\c1cccc(N)c1,23

C15H19FN2O3 (±1.3 kJ/mol)

isomer,enthalpy above the lowest of these (kJ/mol)
CO[C@@H]1CC[C@](C)(/C(=N/c2ccccc2)[N+](=O)[O-])[C@@H](F)C1,0
CO[C@@H]1CC[C@@](C)(/C(=N/c2ccccc2)[N+](=O)[O-])[C@H](F)C1,6
CO[C@@H]1CC[C@@](C)(/C(=N\c2ccccc2)[N+](=O)[O-])[C@@H](F)C1,19
CO[C@@H]1CC[C@@](C)(/C(=N\c2ccccc2)[N+](=O)[O-])[C@H](F)C1,23

C8H14O (±0.8 kJ/mol)

isomer,enthalpy above the lowest of these (kJ/mol)
C=CC[C@@H]1CC[C@H]1OC,0
C=CC[C@@H]1CC[C@@H]1OC,6